Computed bond dissociation enthalpy by substituent (isolated molecules, 298.15 K, ±2 kJ/mol):

| substituent | molecule | product | bond dissociation enthalpy (kJ/mol) |
| --- | --- | --- | --- |
| methyl | CC(=O)c1cc(C)n[nH]1 | CC(=O)C1=CC(C)=N[N]1 + [H] | 448 |
| acetamido | CC(=O)Nc1cc(C(C)=O)[nH]n1 | CC(=O)NC1=N[N]C(C(C)=O)=C1 + [H] | 421 |
| cyano | CC(=O)c1cc(C#N)n[nH]1 | CC(=O)C1=CC(C#N)=N[N]1 + [H] | 466 |
| methylsulfinyl | CC(=O)c1cc(S(C)=O)n[nH]1 | CC(=O)C1=CC(S(C)=O)=N[N]1 + [H] | 456 |
| H | CC(=O)c1ccn[nH]1 | CC(=O)C1=CC=N[N]1 + [H] | 463 |
| ethyl | CCc1cc(C(C)=O)[nH]n1 | CCC1=N[N]C(C(C)=O)=C1 + [H] | 449 |
| chloro | CC(=O)c1cc(Cl)n[nH]1 | CC(=O)C1=CC(Cl)=N[N]1 + [H] | 448 |
| aminomethyl | CC(=O)c1cc(CN)n[nH]1 | CC(=O)C1=CC(CN)=N[N]1 + [H] | 450 |